**Calculated bond dissociation enthalpies (gas phase, 298.15 K, machine-learned potential, ±0.02 eV)**

**CC(=O)c1cscc1-c1ccccc1**

bond,radicals formed,bond dissociation enthalpy (eV)
C-H,CC(=O)c1cs[c]c1-c1ccccc1 + [H],5.111
C-C,CC(=O)c1[c]csc1 + [c]1ccccc1,5.108
C-H,CC(=O)c1[c]scc1-c1ccccc1 + [H],5.079
C-H,CC(=O)c1cscc1-c1[c]cccc1 + [H],4.911
C-H,CC(=O)c1cscc1-c1cc[c]cc1 + [H],4.901
C-H,CC(=O)c1cscc1-c1c[c]ccc1 + [H],4.887
C-C,C[C]=O + [c]1cscc1-c1ccccc1,4.239
C-H,[CH2]C(=O)c1cscc1-c1ccccc1 + [H],4.124
C-C,[CH3] + O=[C]c1cscc1-c1ccccc1,3.620

**COC(=O)CNC(=O)CS(C)=O**

bond,radicals formed,bond dissociation enthalpy (eV)
N-H,COC(=O)C[N]C(=O)CS(C)=O + [H],4.965
C-N,COC(=O)C[NH] + CS(=O)C[C]=O,4.478
C-H,[CH2]S(=O)CC(=O)NCC(=O)OC + [H],4.454
C-O,C[O] + CS(=O)CC(=O)NC[C]=O,4.387
C-H,[CH2]OC(=O)CNC(=O)CS(C)=O + [H],4.332
C-H,COC(=O)CNC(=O)[CH]S(C)=O + [H],4.255
C-N,[CH2]C(=O)OC + CS(=O)CC([NH])=O,4.157
C-C,COC(=O)CN[C]=O + [CH2]S(C)=O,4.004
C-O,[CH3] + CS(=O)CC(=O)NCC([O])=O,3.954
C-C,CO[C]=O + [CH2]NC(=O)CS(C)=O,3.803
C-H,COC(=O)[CH]NC(=O)CS(C)=O + [H],3.783
C-S,COC(=O)CNC(=O)C[S]=O + [CH3],2.556
C-S,[CH2]C(=O)NCC(=O)OC + C[S]=O,2.412

**Nc1ccc2c(Cc3ccccc3)c[nH]c2c1**

bond,radicals formed,bond dissociation enthalpy (eV)
C-H,Nc1ccc2c(Cc3ccccc3)[c][nH]c2c1 + [H],5.171
C-H,Nc1[c]c2[nH]cc(Cc3ccccc3)c2cc1 + [H],4.951
C-H,Nc1[c]cc2c(Cc3ccccc3)c[nH]c2c1 + [H],4.921
C-H,Nc1c[c]c2c(Cc3ccccc3)c[nH]c2c1 + [H],4.916
C-H,Nc1ccc2c(Cc3cc[c]cc3)c[nH]c2c1 + [H],4.889
C-H,Nc1ccc2c(Cc3[c]cccc3)c[nH]c2c1 + [H],4.874
C-H,Nc1ccc2c(Cc3c[c]ccc3)c[nH]c2c1 + [H],4.871
C-N,[NH2] + [c]1ccc2c(Cc3ccccc3)c[nH]c2c1,4.474
C-C,Nc1ccc2[c]c[nH]c2c1 + [CH2]c1ccccc1,4.269
C-C,[CH2]c1c[nH]c2cc(N)ccc12 + [c]1ccccc1,3.913
N-H,[NH]c1ccc2c(Cc3ccccc3)c[nH]c2c1 + [H],3.789
N-H,Nc1ccc2c(c1)[N]C=C2Cc1ccccc1 + [H],3.754
C-H,Nc1ccc2c([CH]c3ccccc3)c[nH]c2c1 + [H],3.518

**CSN=CC=CO**

bond,radicals formed,bond dissociation enthalpy (eV)
C-O,[CH]=CC=NSC + [OH],5.063
C-C,[CH]=NSC + [CH]=CO,4.959
C-H,CSN=CC=[C]O + [H],4.748
C-H,CSN=C[C]=CO + [H],4.713
C-H,CSN=[C]C=CO + [H],4.359
C-H,[CH2]SN=CC=CO + [H],4.079
O-H,CSN=CC=C[O] + [H],3.477
C-S,[CH3] + OC=CC=N[S],2.972
N-S,C[S] + [N]=CC=CO,2.650

**C=Cc1cc(OC)[nH]n1**

bond,radicals formed,bond dissociation enthalpy (eV)
C-C,[CH]=C + COc1c[c]n[nH]1,5.278
C-H,C=Cc1[c]c(OC)[nH]n1 + [H],5.232
C-H,[CH]=Cc1cc(OC)[nH]n1 + [H],4.830
C-H,C=[C]c1cc(OC)[nH]n1 + [H],4.661
C-O,C=Cc1c[c][nH]n1 + C[O],4.660
C-H,[CH2]Oc1cc(C=C)n[nH]1 + [H],4.294
N-H,C=CC1=N[N]C(OC)=C1 + [H],4.021
C-O,C=Cc1cc([O])[nH]n1 + [CH3],2.390

**NC(=O)C=CCC(N)=O**

bond,radicals formed,bond dissociation enthalpy (eV)
N-H,[NH]C(=O)CC=CC(N)=O + [H],4.992
N-H,[NH]C(=O)C=CCC(N)=O + [H],4.976
C-H,NC(=O)[C]=CCC(N)=O + [H],4.739
C-H,NC(=O)C=[C]CC(N)=O + [H],4.665
C-C,N[C]=O + [CH]=CCC(N)=O,4.454
C-N,NC(=O)C=CC[C]=O + [NH2],4.444
C-N,[NH2] + NC(=O)CC=C[C]=O,4.386
C-C,[CH]=CC(N)=O + [CH2]C(N)=O,4.366
C-H,NC(=O)[CH]C=CC(N)=O + [H],3.650
C-C,[CH2]C=CC(N)=O + N[C]=O,3.182

**N#CC(O)Cl**

bond,radicals formed,bond dissociation enthalpy (eV)
O-H,N#CC([O])Cl + [H],4.794
C-C,[C]#N + O[CH]Cl,4.673
C-H,N#C[C](O)Cl + [H],3.843
C-O,N#C[CH]Cl + [OH],3.675
C-Cl,N#C[CH]O + [Cl],2.982

**O=Cc1cnccn1**

bond,radicals formed,bond dissociation enthalpy (eV)
C-H,O=Cc1[c]nccn1 + [H],4.735
C-H,O=Cc1cnc[c]n1 + [H],4.695
C-H,O=Cc1cn[c]cn1 + [H],4.684
C-H,O=[C]c1cnccn1 + [H],4.039
C-C,[CH]=O + [c]1cnccn1,4.019